Calculated positions (Å), relaxed molecules. Atoms in the order of the SMILES, hydrogens last

# Fc1ccc(C2=CCC2)cc1

atom x y z
F1 0.086 4.160 -1.654
C2 0.066 2.922 -1.132
C3 0.273 2.772 0.230
C4 0.250 1.493 0.765
C5 0.023 0.376 -0.047
C6 -0.003 -0.970 0.509
C7 0.156 -1.502 1.737
C8 -0.044 -2.925 1.269
C9 -0.225 -2.314 -0.157
C10 -0.181 0.572 -1.414
C11 -0.161 1.847 -1.968
H12 0.444 3.643 0.845
H13 0.409 1.357 1.825
H14 0.355 -1.078 2.711
H15 0.820 -3.581 1.374
H16 -0.924 -3.432 1.660
H17 -1.211 -2.462 -0.597
H18 0.538 -2.609 -0.878
H19 -0.356 -0.284 -2.052
H20 -0.316 2.012 -3.024

Angles: F1–C2–C3 119°, F1–C2–C11 119°, C3–C2–C11 122°, C2–C3–C4 118°, C3–C4–C5 121°, C4–C5–C6 121°, C4–C5–C10 119°, C6–C5–C10 120°, C5–C6–C7 135°, C5–C6–C9 131°, C7–C6–C9 94°, C6–C7–C8 94°, C7–C8–C9 86°, C6–C9–C8 86°, C5–C10–C11 121°, C2–C11–C10 118°

# C=CCCOC(=O)CC#CC

atom x y z
C1 1.815 -1.062 2.419
C2 0.884 -0.531 1.628
C3 -0.432 -0.009 2.114
C4 -1.612 -0.733 1.488
O5 -1.558 -0.643 0.052
C6 -1.987 0.511 -0.474
O7 -2.505 1.397 0.153
C8 -1.721 0.551 -1.965
C9 -0.284 0.573 -2.231
C10 0.908 0.593 -2.408
C11 2.351 0.613 -2.626
H12 2.750 -1.429 2.020
H13 1.667 -1.141 3.489
H14 1.059 -0.465 0.560
H15 -0.501 -0.119 3.198
H16 -0.526 1.054 1.887
H17 -2.556 -0.319 1.836
H18 -1.570 -1.800 1.693
H19 -2.204 1.441 -2.362
H20 -2.170 -0.330 -2.424
H21 2.601 0.174 -3.589
H22 2.731 1.633 -2.606
H23 2.863 0.045 -1.850

Angles: C1–C2–C3 124°, C2–C3–C4 113°, C3–C4–O5 111°, C4–O5–C6 116°, O5–C6–O7 125°, O5–C6–C8 111°, O7–C6–C8 125°, C6–C8–C9 111°, C8–C9–C10 178°, C9–C10–C11 180°

# OCCCOCc1ccc(Cl)cc1

atom x y z
O1 2.032 -0.231 -2.439
C2 2.169 1.027 -1.802
C3 0.950 1.918 -1.989
C4 -0.243 1.450 -1.184
O5 -0.598 0.139 -1.616
C6 -1.592 -0.453 -0.799
C7 -1.088 -0.795 0.580
C8 0.139 -1.442 0.737
C9 0.612 -1.767 2.001
C10 -0.152 -1.444 3.116
Cl11 0.437 -1.843 4.693
C12 -1.374 -0.801 2.985
C13 -1.831 -0.475 1.711
H14 1.122 -0.510 -2.285
H15 3.047 1.498 -2.240
H16 2.362 0.897 -0.730
H17 0.693 1.962 -3.049
H18 1.195 2.932 -1.663
H19 0.010 1.428 -0.119
H20 -1.102 2.116 -1.318
H21 -1.900 -1.356 -1.325
H22 -2.460 0.210 -0.724
H23 0.734 -1.683 -0.133
H24 1.562 -2.265 2.125
H25 -1.948 -0.551 3.864
H26 -2.777 0.039 1.605

Angles: O1–C2–C3 113°, C2–C3–C4 113°, C3–C4–O5 109°, C4–O5–C6 113°, O5–C6–C7 113°, C6–C7–C8 120°, C6–C7–C13 121°, C8–C7–C13 119°, C7–C8–C9 121°, C8–C9–C10 119°, C9–C10–Cl11 119°, C9–C10–C12 121°, Cl11–C10–C12 120°, C10–C12–C13 119°, C7–C13–C12 121°